**Calculated bond lengths and angles of C#CCC(=S)CC#N (gas phase, atoms numbered as in the SMILES, hydrogens last)**

bond,length (Å)
C1#C2,1.204
C2-C3,1.462
C3-C4,1.513
C4=S5,1.614
C4-C6,1.516
C6-C7,1.464
C7#N8,1.156
C1-H9,1.062
C3-H10,1.094
C3-H11,1.087
C6-H12,1.092
C6-H13,1.086

angle,value (degrees)
C1-C2-C3,178.2
C2-C3-C4,111.8
C3-C4-S5,122.7
C3-C4-C6,115.7
S5-C4-C6,121.6
C4-C6-C7,111.7
C6-C7-N8,178.1